Electron affinities of radicals (calculated, isolated molecules, 298.15 K, ±2 kJ/mol)

radical: anion, electron affinity (kJ/mol)
- Cc1ccc(C[CH]S(C)=O)cc1: Cc1ccc(C[CH-]S(C)=O)cc1, 164.3
- [CH2]S(=O)CCc1ccc(C)cc1: [CH2-]S(=O)CCc1ccc(C)cc1, 174.3
- C=CC=C(C(=C)C)C(=O)[C]1CC1: C=CC=C(C(=C)C)C(=O)[C-]1CC1, 197.0
- NC(=O)N1CCO[C](C(=O)O)C1: NC(=O)N1CCO[C-](C(=O)O)C1, 202.6
- [NH]C(=O)N1CCOC(C(=O)O)C1: [NH-]C(=O)N1CCOC(C(=O)O)C1, 301.6
- NCC(=O)C=C([O])c1ccc(Cl)cc1: NCC(=O)C=C([O-])c1ccc(Cl)cc1, 315.1
- NC(=O)N1CCOC(C([O])=O)C1: NC(=O)N1CCOC(C(=O)[O-])C1, 409.2